# Geometry, calculated (isolated molecules, Å, at the energy minimum)

## C=C(C)C(=C)CO/C=C\C, C9H14O

24
C=C(C)C(=C)CO/C=C\C
C -2.563 0.644 -1.843
H 0.089 2.409 0.644
C 0.810 -1.642 0.999
H -0.037 -0.737 -1.957
C 1.839 -2.049 1.741
H 1.604 -2.392 2.739
H 1.209 0.941 0.707
C 0.301 1.395 0.342
H -2.338 -0.353 -2.192
O 0.969 -1.210 -0.287
C -2.134 2.699 -0.547
C -1.771 1.310 -0.990
C 3.262 -2.072 1.283
H -1.374 3.420 -0.847
H -1.051 -1.353 -0.654
H -0.207 -1.638 1.372
H -3.469 1.098 -2.220
H 3.895 -1.477 1.942
H 3.658 -3.088 1.289
C -0.528 0.719 -0.465
H -3.083 2.999 -0.985
C -0.206 -0.696 -0.881
H 3.350 -1.679 0.273
H -2.224 2.752 0.538

Rotational constants (GHz): 3.477, 0.580, 0.532

## C=C(C)C(=C)CO/C=C\C#N, C9H11NO

22
C=C(C)C(=C)CO/C=C\C#N
C 2.211 -0.264 -0.509
H 0.578 1.948 1.113
H -1.723 1.555 -1.954
H 0.583 -0.847 -2.804
C 0.759 0.877 1.096
H -1.341 1.656 -0.154
N -3.776 -0.582 2.612
C -1.485 -1.707 2.225
H 2.500 -0.613 -1.488
C -2.744 -1.078 2.439
C -1.042 1.342 -1.142
C 1.062 0.397 -0.296
H -0.326 0.514 -3.464
H -1.408 -2.770 2.384
H 1.394 0.685 -3.102
C -0.404 -1.019 1.830
C 0.106 0.690 -1.378
O -0.438 0.305 1.643
H 2.895 -0.457 0.305
H 1.598 0.653 1.758
H 0.540 -1.519 1.649
C 0.459 0.236 -2.765

Rotational constants (GHz): 1.894, 0.617, 0.540

## C=C(C)C(=C)CO/C=C\C(=O)OC, C10H14O3

27
C=C(C)C(=C)CO/C=C\C(=O)OC
H -0.847 4.129 2.366
C 0.286 -3.065 -1.170
C -0.185 3.825 3.172
O 1.372 0.014 0.020
H 0.934 -1.484 1.364
H -1.461 0.891 -2.637
C 0.407 1.865 2.053
H 0.787 4.290 3.023
C -0.656 0.357 -2.153
H -1.639 -2.488 -3.239
O 0.688 2.531 1.087
H 2.329 -1.734 -0.537
O -0.057 2.403 3.205
C 0.358 -1.739 -1.366
C 0.496 0.408 2.179
H 0.186 -0.035 3.111
C -1.922 -1.739 -2.499
H -0.568 -3.647 -1.482
C 0.927 -0.410 1.207
H 1.100 -3.599 -0.698
H -0.598 4.104 4.134
H -2.416 -2.261 -1.679
H 2.066 -0.504 -1.784
H 0.167 0.942 -1.773
H -2.641 -1.062 -2.953
C 1.610 -1.020 -0.942
C -0.724 -0.975 -2.010

Rotational constants (GHz): 1.578, 0.364, 0.335

## C=C(C)C(=C)CO/C=C\C1CC1, C11H16O

28
C=C(C)C(=C)CO/C=C\C1CC1
H 0.620 1.468 1.392
C -1.952 0.264 -4.114
H 2.717 1.259 2.249
H 3.513 0.315 3.613
H -1.286 2.523 -2.575
C -3.164 0.540 -3.278
C 0.877 -0.644 1.609
H -1.556 1.073 -4.711
C -0.426 1.594 -0.945
C 1.918 -0.673 2.651
H -3.882 -0.254 -3.141
H 0.036 2.500 -0.570
C 0.801 0.593 0.758
C 2.023 -1.901 3.509
H 1.093 -2.082 4.050
H -1.843 -0.718 -4.547
H -3.584 1.534 -3.311
H 0.082 -2.556 2.018
H 1.755 0.746 0.242
C -1.160 1.581 -2.057
C -1.816 0.389 -2.617
H -0.720 -1.614 0.642
H 2.825 -1.787 4.234
H 2.227 -2.785 2.906
O -0.239 0.472 -0.192
H -1.649 -0.528 -2.071
C 2.757 0.357 2.842
C 0.032 -1.664 1.413

Rotational constants (GHz): 2.716, 0.323, 0.298

## C=C(C)C(=C)CO/C=C/[C@@H]1CO1, C10H14O2

26
C=C(C)C(=C)CO/C=C/[C@@H]1CO1
H -2.854 -3.394 0.756
H 1.587 -0.313 1.515
C 2.396 0.372 1.313
H -4.579 -1.002 -0.193
C -3.030 -2.332 0.617
H 0.703 -0.980 -0.431
C 2.448 1.113 0.197
O -3.826 -1.749 1.646
C 1.462 1.727 -1.978
O -0.535 0.449 0.390
H 0.695 1.619 -2.733
C -1.869 -1.545 0.143
C 1.419 1.001 -0.852
H -5.201 -2.663 0.309
H 3.189 3.103 -0.129
C 3.570 2.086 -0.022
H -2.135 0.015 1.534
C 0.306 0.012 -0.671
C -1.554 -0.378 0.713
H -0.281 -0.066 -1.590
H -1.298 -1.965 -0.673
H 3.167 0.461 2.065
C -4.414 -1.921 0.354
H 4.257 2.066 0.820
H 2.250 2.437 -2.174
H 4.128 1.849 -0.928

Rotational constants (GHz): 2.811, 0.340, 0.318

## C=C(C)C(=C)CO/C=C/S(C)(=O)=O, C9H14O3S

27
C=C(C)C(=C)CO/C=C/S(C)(=O)=O
H 0.289 4.325 2.080
C 1.274 2.695 -0.083
C -0.114 -4.375 -1.796
C 0.062 -0.705 -1.855
H 1.528 2.448 -1.101
C -0.670 -1.705 -1.343
H 0.377 -0.265 0.699
H -0.862 1.592 3.803
H -0.355 -4.559 -0.752
O -0.647 -2.725 -3.718
C 0.522 1.872 0.659
O -2.466 -3.362 -2.142
S -1.094 -3.030 -2.389
H -1.080 -1.741 -0.347
H 0.315 3.564 3.673
H -1.085 0.555 0.127
H -0.987 0.414 2.397
H -0.387 -5.236 -2.402
H 1.742 3.506 2.636
C 0.009 0.575 0.104
C -0.604 1.347 2.783
C 0.154 2.180 2.052
H 1.642 3.626 0.317
O 0.442 0.417 -1.241
H 0.402 -0.746 -2.880
C 0.653 3.466 2.644
H 0.937 -4.132 -1.924

Rotational constants (GHz): 1.870, 0.246, 0.229